Bonds broken and formed (calculated, gas phase, 298.15 K, bond dissociation enthalpies in kcal/mol, ±0.6 kcal/mol):

C=CCC=Cc1cccc(O)c1 + F (hydrogen fluoride) -> C=CCC=Cc1cccc(F)c1 + O (water): ΔH 2.5 kcal/mol
  broken: C-O in C=CCC=Cc1cccc(O)c1 111.4, F-H in F (hydrogen fluoride) 136.3
  formed: C-F in C=CCC=Cc1cccc(F)c1 126.6, O-H in O (water) 118.6

C=CCC=Cc1cccc(S)c1 + CCl (chloromethane) -> C=CCC=Cc1cccc(SC)c1 + Cl (hydrogen chloride): ΔH -6.4 kcal/mol
  broken: S-H in C=CCC=Cc1cccc(S)c1 80.3, C-Cl in CCl (chloromethane) 83.6
  formed: S-C in C=CCC=Cc1cccc(SC)c1 67.3, H-Cl in Cl (hydrogen chloride) 103.0

C=CCc1cccc(C=CC#N)c1 + CCl (chloromethane) -> Cc1cccc(C=CC#N)c1 + C=CCCl: ΔH -0.7 kcal/mol
  broken: C-C in C=CCc1cccc(C=CC#N)c1 88.8, C-Cl in CCl (chloromethane) 83.6
  formed: C-C in Cc1cccc(C=CC#N)c1 103.7, C-Cl in C=CCCl 69.4